Conformers, calculated (isolated molecules, atoms numbered as in the SMILES, hydrogens last, machine-learned potential, ±0.4 kJ/mol)

**C=C[C@H]1CN[C@@](N)([N+](=O)[O-])[C@H](CCO)OC1**

conformer: shape | relative energy (kJ/mol)
1: C1-C2-C3-C4 122°; N5-C6-N7-H24 55°; N5-C6-N8-O9 -67°; C6-C11-C12-C13 176°; C11-C12-C13-O14 75°; hydrogen bond O14-H···O15 2.01 Å | 0.0
2: C1-C2-C3-C4 -123°; N5-C6-N7-H24 49°; N5-C6-N8-O9 -136°; C6-C11-C12-C13 168°; C11-C12-C13-O14 -61° | 1.6
3: C1-C2-C3-C4 -123°; N5-C6-N7-H24 57°; N5-C6-N8-O9 69°; C6-C11-C12-C13 168°; C11-C12-C13-O14 177° | 3.4
4: C1-C2-C3-C4 123°; N5-C6-N7-H24 -62°; N5-C6-N8-O9 -80°; C6-C11-C12-C13 64°; C11-C12-C13-O14 -75°; hydrogen bond N7-H···O14 2.14 Å | 3.5
5: C1-C2-C3-C4 125°; N5-C6-N7-H24 174°; N5-C6-N8-O9 -130°; C6-C11-C12-C13 169°; C11-C12-C13-O14 -180° | 4.1

**C=C[C@H]1CN[C@@](N)([N+](=O)[O-])[C@@H](CCO)OC1**

1: C1-C2-C3-C4 125°; N5-C6-N7-H24 168°; N5-C6-N8-O9 24°; C6-C11-C12-C13 -177°; C11-C12-C13-O14 58° | 0.0
2: C1-C2-C3-C4 -11°; N5-C6-N7-H24 49°; N5-C6-N8-O9 -158°; C6-C11-C12-C13 -177°; C11-C12-C13-O14 58° | 5.6
3: C1-C2-C3-C4 -12°; N5-C6-N7-H24 176°; N5-C6-N8-O9 -163°; C6-C11-C12-C13 -62°; C11-C12-C13-O14 78°; hydrogen bond N7-H···O14 1.87 Å; hydrogen bond O14-H···O9 2.14 Å | 8.6
4: C1-C2-C3-C4 -107°; N5-C6-N7-H24 60°; N5-C6-N8-O9 -127°; C6-C11-C12-C13 -82°; C11-C12-C13-O14 62°; hydrogen bond N7-H···O14 1.98 Å; hydrogen bond O14-H···O9 2.18 Å | 10.6
5: C1-C2-C3-C4 112°; N5-C6-N7-H24 65°; N5-C6-N8-O9 75°; C6-C11-C12-C13 -162°; C11-C12-C13-O14 179° | 13.3